Heats of reaction (computed, gas phase, 298.15 K, ±0.03 eV)

{"reaction": "O=C(O)C(O)C(=O)OCS → O=C(CO)OCS + carbon dioxide, O=C=O", "type": "loss of carbon dioxide", "reaction_enthalpy_ev": -0.404, "delta_g_ev": -0.898, "log10_k": 15.2}
{"reaction": "O=C(O)C(O)C(=O)OCS + methylamine, CN → CNC(=O)C(O)C(=O)OCS + water, O", "type": "condensation of the acid with methylamine", "reaction_enthalpy_ev": -0.474, "delta_g_ev": -0.442, "log10_k": 7.5}
{"reaction": "O=C(O)C(O)C(=O)OCS → O=C(O)C(=O)C(=O)OCS + hydrogen, [H][H]", "type": "loss of hydrogen from the alcohol", "reaction_enthalpy_ev": 1.289, "delta_g_ev": 0.876, "log10_k": -14.8}
{"reaction": "O=C(O)C(O)C(=O)OCS + chlorine, ClCl → O=C(O)C(O)(Cl)C(=O)OCS + hydrogen chloride, Cl", "type": "chlorination of a saturated carbon", "reaction_enthalpy_ev": -1.068, "delta_g_ev": -1.037, "log10_k": 17.5}
{"reaction": "O=C(O)C(O)C(=O)OCS + methanol, CO → COC(=O)C(O)C(=O)OCS + water, O", "type": "esterification with methanol", "reaction_enthalpy_ev": -0.224, "delta_g_ev": -0.185, "log10_k": 3.1}
{"reaction": "O=C(O)C(O)C(=O)OCS + methane, C → CC(=O)OCS + O=C(O)CO", "type": "exchange of groups with methane", "reaction_enthalpy_ev": -0.013, "delta_g_ev": -0.159, "log10_k": 2.7}
{"reaction": "O=C(O)C(O)C(=O)OCS + chlorine, ClCl → O=C(O)C(O)C(=O)OC(S)Cl + hydrogen chloride, Cl", "type": "chlorination of a saturated carbon", "reaction_enthalpy_ev": -1.050, "delta_g_ev": -1.027, "log10_k": 17.4}
{"reaction": "O=C(O)C(O)C(=O)OCS + methane, C → CC(O)C(=O)OCS + formic acid, O=CO", "type": "exchange of groups with methane", "reaction_enthalpy_ev": 0.149, "delta_g_ev": 0.042, "log10_k": -0.7}
{"reaction": "Fc1ccc2nc(F)[nH]c2c1 + chlorine, ClCl → Fc1nc2ccc(F)c(Cl)c2[nH]1 + hydrogen chloride, Cl", "type": "chlorination of the aromatic ring", "reaction_enthalpy_ev": -1.161, "delta_g_ev": -1.140, "log10_k": 19.3}
{"reaction": "Fc1ccc2nc(F)[nH]c2c1 + nitric acid, O[N+](=O)[O-] → O=[N+]([O-])c1c(F)ccc2nc(F)[nH]c12 + water, O", "type": "nitration of the aromatic ring with nitric acid", "reaction_enthalpy_ev": -1.109, "delta_g_ev": -1.037, "log10_k": 17.5}
{"reaction": "Fc1ccc2nc(F)[nH]c2c1 + chlorine, ClCl → Fc1cc(Cl)c2nc(F)[nH]c2c1 + hydrogen chloride, Cl", "type": "chlorination of the aromatic ring", "reaction_enthalpy_ev": -1.177, "delta_g_ev": -1.156, "log10_k": 19.5}
{"reaction": "Fc1ccc2nc(F)[nH]c2c1 + nitric acid, O[N+](=O)[O-] → O=[N+]([O-])c1cc2nc(F)[nH]c2cc1F + water, O", "type": "nitration of the aromatic ring with nitric acid", "reaction_enthalpy_ev": -0.990, "delta_g_ev": -0.932, "log10_k": 15.7}
{"reaction": "NC(=O)COC(=O)C(N)Br + methane, C → CCOC(=O)C(N)Br + formamide, NC=O", "type": "exchange of groups with methane", "reaction_enthalpy_ev": 0.311, "delta_g_ev": 0.194, "log10_k": -3.3}
{"reaction": "NC(=O)COC(=O)C(N)Br + chlorine, ClCl → NC(=O)COC(=O)C(N)(Cl)Br + hydrogen chloride, Cl", "type": "chlorination of a saturated carbon", "reaction_enthalpy_ev": -0.969, "delta_g_ev": -0.950, "log10_k": 16.1}
{"reaction": "NC(=O)COC(=O)C(N)Br + water, O → NC(=O)CO + NC(Br)C(=O)O", "type": "hydrolysis of the C(=O)-O bond", "reaction_enthalpy_ev": 0.158, "delta_g_ev": 0.062, "log10_k": -1.1}
{"reaction": "NC(=O)COC(=O)C(N)Br + chlorine, ClCl → NC(=O)C(Cl)OC(=O)C(N)Br + hydrogen chloride, Cl", "type": "chlorination of a saturated carbon", "reaction_enthalpy_ev": -1.059, "delta_g_ev": -1.030, "log10_k": 17.4}
{"reaction": "NC(=O)COC(=O)C(N)Br + hydrogen chloride, Cl → NC(=O)COC(=O)C(N)Cl + hydrogen bromide, Br", "type": "exchange of bromine for chlorine", "reaction_enthalpy_ev": 0.123, "delta_g_ev": 0.120, "log10_k": -2.0}
{"reaction": "NC(=O)COC(=O)C(N)Br + ammonia, N → NC(=O)COC(=O)C(N)N + hydrogen bromide, Br", "type": "exchange of bromine for amino", "reaction_enthalpy_ev": 0.182, "delta_g_ev": 0.219, "log10_k": -3.7}
{"reaction": "NC(=O)COC(=O)C(N)Br + methane, C → CC(=O)OCC(N)=O + NCBr", "type": "exchange of groups with methane", "reaction_enthalpy_ev": 0.124, "delta_g_ev": -0.035, "log10_k": 0.6}
{"reaction": "NC(=O)COC(=O)C(N)Br + water, O → ammonia, N + NC(Br)C(=O)OCC(=O)O", "type": "hydrolysis of the C(=O)-N bond", "reaction_enthalpy_ev": 0.175, "delta_g_ev": 0.175, "log10_k": -3.0}
{"reaction": "CS(=O)(=O)OCBr + ammonia, N → CS(=O)(=O)OCN + hydrogen bromide, Br", "type": "exchange of bromine for amino", "reaction_enthalpy_ev": -0.264, "delta_g_ev": -0.238, "log10_k": 4.0}
{"reaction": "CS(=O)(=O)OCBr + ammonia, N → NCBr + CS(=O)(=O)O", "type": "exchange of methylsulfonyloxy for amino", "reaction_enthalpy_ev": -0.382, "delta_g_ev": -0.418, "log10_k": 7.1}
{"reaction": "CS(=O)(=O)OCBr + chlorine, ClCl → CS(=O)(=O)OC(Cl)Br + hydrogen chloride, Cl", "type": "chlorination of a saturated carbon", "reaction_enthalpy_ev": -1.083, "delta_g_ev": -1.032, "log10_k": 17.5}
{"reaction": "CS(=O)(=O)OCBr + water, O → CS(=O)(=O)O + OCBr", "type": "hydrolysis of the sulfonate or sulfate", "reaction_enthalpy_ev": -0.097, "delta_g_ev": -0.136, "log10_k": 2.3}
{"reaction": "CS(=O)(=O)OCBr + chlorine, ClCl → O=S(=O)(CCl)OCBr + hydrogen chloride, Cl", "type": "chlorination of a saturated carbon", "reaction_enthalpy_ev": -0.978, "delta_g_ev": -0.929, "log10_k": 15.7}
{"reaction": "CS(=O)(=O)OCBr + hydrogen chloride, Cl → CS(=O)(=O)OCCl + hydrogen bromide, Br", "type": "exchange of bromine for chlorine", "reaction_enthalpy_ev": 0.054, "delta_g_ev": 0.051, "log10_k": -0.9}
{"reaction": "CCN1CC(N)CC1=O + methane, C → ethane, CC + CN1CC(N)CC1=O", "type": "exchange of groups with methane", "reaction_enthalpy_ev": 0.184, "delta_g_ev": 0.146, "log10_k": -2.5}
{"reaction": "CCN1CC(N)CC1=O + chlorine, ClCl → NC1CC(=O)N(CCCl)C1 + hydrogen chloride, Cl", "type": "chlorination of a saturated carbon", "reaction_enthalpy_ev": -1.241, "delta_g_ev": -1.205, "log10_k": 20.4}
{"reaction": "CCN1CC(N)CC1=O + chlorine, ClCl → CC(Cl)N1CC(N)CC1=O + hydrogen chloride, Cl", "type": "chlorination of a saturated carbon", "reaction_enthalpy_ev": -1.405, "delta_g_ev": -1.368, "log10_k": 23.1}
{"reaction": "O=CCNS(=O)(=O)CCl + methylamine, CN → CN=CCNS(=O)(=O)CCl + water, O", "type": "imine formation with methylamine", "reaction_enthalpy_ev": -0.288, "delta_g_ev": -0.225, "log10_k": 3.8}
{"reaction": "O=CCNS(=O)(=O)CCl + hydrogen cyanide, C#N → N#CC(O)CNS(=O)(=O)CCl", "type": "addition of hydrogen cyanide to the carbonyl group", "reaction_enthalpy_ev": -0.609, "delta_g_ev": -0.105, "log10_k": 1.8}
{"reaction": "O=CCNS(=O)(=O)CCl + hydroxylamine, NO → O=S(=O)(CCl)NCC=NO + water, O", "type": "oxime formation", "reaction_enthalpy_ev": -0.524, "delta_g_ev": -0.451, "log10_k": 7.6}
{"reaction": "O=CCNS(=O)(=O)CCl + water, O → O=S(=O)(CCl)NCC(O)O", "type": "hydration of the carbonyl group", "reaction_enthalpy_ev": -0.426, "delta_g_ev": 0.088, "log10_k": -1.5}
{"reaction": "O=CCNS(=O)(=O)CCl + hydrogen, [H][H] → O=S(=O)(CCl)NCCO", "type": "hydrogenation of the C=O bond", "reaction_enthalpy_ev": -0.819, "delta_g_ev": -0.408, "log10_k": 6.9}
{"reaction": "O=CCNS(=O)(=O)CCl + hydrogen peroxide, OO → O=C(O)CNS(=O)(=O)CCl + water, O", "type": "oxidation of the C(=O)-H group with hydrogen peroxide", "reaction_enthalpy_ev": -3.810, "delta_g_ev": -3.740, "log10_k": 63.2}
{"reaction": "O=CCNS(=O)(=O)CCl + chlorine, ClCl → O=CC(Cl)NS(=O)(=O)CCl + hydrogen chloride, Cl", "type": "chlorination of a saturated carbon", "reaction_enthalpy_ev": -1.180, "delta_g_ev": -1.150, "log10_k": 19.4}
{"reaction": "O=CCNS(=O)(=O)CCl + chlorine, ClCl → O=CCNS(=O)(=O)C(Cl)Cl + hydrogen chloride, Cl", "type": "chlorination of a saturated carbon", "reaction_enthalpy_ev": -0.980, "delta_g_ev": -0.957, "log10_k": 16.2}